## Deprotonation enthalpies, computed (gas phase, 298.15 K, machine-learned potential, ±2 kJ/mol)

### CC(=O)C(C)(C)CC=O

ion formed,atom,deprotonation enthalpy (kJ/mol)
CC(=O)C(C)(C)[CH-]C=O,C,1481
[CH2-]C(=O)C(C)(C)CC=O,C,1502

### COC(=O)c1ccc2ccc(C(=O)O)nc2c1

ion formed,atom,deprotonation enthalpy (kJ/mol)
COC(=O)c1ccc2ccc(C(=O)[O-])nc2c1,O,1420

### NCCC#CCC1CC1

ion formed,atom,deprotonation enthalpy (kJ/mol)
[NH-]CCC#CCC1CC1,N,1641

### CSC(CO)CO

ion formed,atom,deprotonation enthalpy (kJ/mol)
CSC(C[O-])CO,O,1489

### Nc1ccccc1Cc1ccccc1

ion formed,atom,deprotonation enthalpy (kJ/mol)
[NH-]c1ccccc1Cc1ccccc1,N,1518

### O=C(CC(F)(F)F)OCCl

ion formed,atom,deprotonation enthalpy (kJ/mol)
O=C([CH-]C(F)(F)F)OCCl,C,1440

### C=CC(OC=Cc1ccc(C#N)cc1)B(O)O

ion formed,atom,deprotonation enthalpy (kJ/mol)
C=CC(OC=Cc1ccc(C#N)cc1)B([O-])O,O,1440